Conformers (computed, gas phase, atoms numbered as in the SMILES, hydrogens last, from a machine-learned potential, ±0.004 eV)

C#C[C@@H](C=C)N/C=C\c1ccc(OC)cc1

conformer,shape,energy above the lowest (eV)
1,C2-C3-C4-C5 1°; C2-C3-N6-C7 67°; C3-N6-C7-C8 -150°; C7-C8-C9-C10 147°; C11-C12-O13-C14 -180°,0.000
2,C2-C3-C4-C5 3°; C2-C3-N6-C7 64°; C3-N6-C7-C8 -149°; C7-C8-C9-C10 143°; C11-C12-O13-C14 178°,0.001
3,C2-C3-C4-C5 1°; C2-C3-N6-C7 67°; C3-N6-C7-C8 -140°; C7-C8-C9-C10 47°; C11-C12-O13-C14 180°,0.024
4,C2-C3-C4-C5 137°; C2-C3-N6-C7 66°; C3-N6-C7-C8 -149°; C7-C8-C9-C10 144°; C11-C12-O13-C14 179°,0.036
5,C2-C3-C4-C5 130°; C2-C3-N6-C7 -56°; C3-N6-C7-C8 -150°; C7-C8-C9-C10 145°; C11-C12-O13-C14 179°,0.058

C#C[C@@H](C=C)N/C=C/c1ccccc1

conformer,shape,energy above the lowest (eV)
1,C2-C3-C4-C5 3°; C2-C3-N6-C7 66°; C3-N6-C7-C8 10°; C7-C8-C9-C10 -21°,0.000
2,C2-C3-C4-C5 140°; C2-C3-N6-C7 67°; C3-N6-C7-C8 9°; C7-C8-C9-C10 -23°,0.041
3,C2-C3-C4-C5 -114°; C2-C3-N6-C7 170°; C3-N6-C7-C8 -10°; C7-C8-C9-C10 22°,0.067
4,C2-C3-C4-C5 -122°; C2-C3-N6-C7 74°; C3-N6-C7-C8 -13°; C7-C8-C9-C10 -162°,0.071